## Calculated conformers (gas phase, atoms numbered as in the SMILES, hydrogens last, ±0.004 eV)

### C/N=C(\Cc1ccc(C#N)cc1)B(O)O

conformer: shape | relative energy (eV)
1: N2-C3-C4-C5 87°; C3-C4-C5-C6 78°; N2-C3-B13-O14 180°; C3-B13-O14-H25 -180°; C3-B13-O15-H26 0°; hydrogen bond O15-H···N2 2.20 Å | 0.000
2: N2-C3-C4-C5 86°; C3-C4-C5-C6 76°; N2-C3-B13-O14 -179°; C3-B13-O14-H25 -179°; C3-B13-O15-H26 0°; hydrogen bond O15-H···N2 2.20 Å | 0.000
3: N2-C3-C4-C5 125°; C3-C4-C5-C6 130°; N2-C3-B13-O14 -176°; C3-B13-O14-H25 7°; C3-B13-O15-H26 -1°; hydrogen bond O15-H···N2 2.18 Å | 0.169
4: N2-C3-C4-C5 106°; C3-C4-C5-C6 -42°; N2-C3-B13-O14 168°; C3-B13-O14-H25 179°; C3-B13-O15-H26 179° | 0.405

### O=S(=O)(c1cccc2c1CCCC2)[C@@H]1CC[C@@H]2CCNC[C@@H]2C1

1: O1-S2-C4-C5 -6°; O1-S2-C14-C15 53°; S2 on C14 equatorial; C18 on C17 axial; C21 on C22 equatorial; C16 on C17 equatorial; C23 on C22 axial | 0.000
2: O1-S2-C4-C5 150°; O1-S2-C14-C15 -179°; S2 on C14 equatorial; C18 on C17 axial; C21 on C22 equatorial; C16 on C17 equatorial; C23 on C22 axial | 0.023
3: O1-S2-C4-C5 -20°; O1-S2-C14-C15 179°; S2 on C14 equatorial; C18 on C17 axial; C21 on C22 equatorial; C16 on C17 equatorial; C23 on C22 axial | 0.027
4: O1-S2-C4-C5 152°; O1-S2-C14-C15 56°; S2 on C14 equatorial; C18 on C17 axial; C21 on C22 equatorial; C16 on C17 equatorial; C23 on C22 axial | 0.041
5: O1-S2-C4-C5 133°; O1-S2-C14-C15 -65° | 0.167

### N/C=C\C(=O)C[C@@H]1CO1

1: H10-N1-C2-C3 -1°; C2-C3-C4-O5 -1°; C3-C4-C6-C7 -59°; C4-C6-C7-C8 151°; hydrogen bond N1-H···O5 1.92 Å | 0.000
2: H10-N1-C2-C3 0°; C2-C3-C4-O5 0°; C3-C4-C6-C7 174°; C4-C6-C7-C8 -96°; hydrogen bond N1-H···O5 1.93 Å | 0.001
3: H10-N1-C2-C3 -178°; C2-C3-C4-O5 0°; C3-C4-C6-C7 -98°; C4-C6-C7-C8 150°; hydrogen bond N1-H···O5 1.91 Å | 0.010
4: H10-N1-C2-C3 0°; C2-C3-C4-O5 0°; C3-C4-C6-C7 131°; C4-C6-C7-C8 -96°; hydrogen bond N1-H···O5 1.91 Å | 0.011
5: H10-N1-C2-C3 0°; C2-C3-C4-O5 -1°; C3-C4-C6-C7 85°; C4-C6-C7-C8 17°; hydrogen bond N1-H···O5 1.92 Å | 0.029

### COc1nocc1[P@@](CO)CC=O

1: C1-O2-C3-N4 12°; C6-C7-P8-C9 146°; C7-P8-C9-O10 66°; P8-C9-O10-H20 -61°; C7-P8-C11-C12 -40° | 0.000
2: C1-O2-C3-N4 2°; C6-C7-P8-C9 8°; C7-P8-C9-O10 40°; P8-C9-O10-H20 59°; C7-P8-C11-C12 -35°; hydrogen bond O10-H···O13 1.91 Å | 0.014
3: C1-O2-C3-N4 0°; C6-C7-P8-C9 133°; C7-P8-C9-O10 69°; P8-C9-O10-H20 -56°; C7-P8-C11-C12 -163° | 0.050
4: C1-O2-C3-N4 0°; C6-C7-P8-C9 132°; C7-P8-C9-O10 67°; P8-C9-O10-H20 -54°; C7-P8-C11-C12 63° | 0.063
5: C1-O2-C3-N4 -1°; C6-C7-P8-C9 179°; C7-P8-C9-O10 60°; P8-C9-O10-H20 -78°; C7-P8-C11-C12 74° | 0.073

### CCCOC(=N)COC(F)(F)F

1: C1-C2-C3-O4 -64°; C2-C3-O4-C5 178°; C3-O4-C5-N6 0°; O4-C5-C7-O8 180°; C5-C7-O8-C9 -180° | 0.000
2: C1-C2-C3-O4 -65°; C2-C3-O4-C5 178°; C3-O4-C5-N6 0°; O4-C5-C7-O8 177°; C5-C7-O8-C9 171° | 0.002
3: C1-C2-C3-O4 -180°; C2-C3-O4-C5 -180°; C3-O4-C5-N6 0°; O4-C5-C7-O8 -180°; C5-C7-O8-C9 180° | 0.004
4: C1-C2-C3-O4 178°; C2-C3-O4-C5 84°; C3-O4-C5-N6 2°; O4-C5-C7-O8 -178°; C5-C7-O8-C9 -178° | 0.015
5: C1-C2-C3-O4 60°; C2-C3-O4-C5 83°; C3-O4-C5-N6 1°; O4-C5-C7-O8 -179°; C5-C7-O8-C9 -179° | 0.019

### CC(=O)N[C@@H]1CCC=C1c1ccco1

1: C1-C2-N4-C5 179°; C2-N4-C5-C6 -82°; C8-C9-C10-C11 -179° | 0.000
2: C1-C2-N4-C5 177°; C2-N4-C5-C6 -84°; C8-C9-C10-C11 171° | 0.025
3: C1-C2-N4-C5 173°; C2-N4-C5-C6 54°; C8-C9-C10-C11 175° | 0.096
4: C1-C2-N4-C5 -9°; C2-N4-C5-C6 -83°; C8-C9-C10-C11 -175° | 0.125
5: C1-C2-N4-C5 -175°; C2-N4-C5-C6 -68°; C8-C9-C10-C11 1° | 0.126